**Electron affinities of radicals (computed, isolated molecules, 298.15 K, ±0.03 eV)**

| radical | anion | electron affinity (eV) |
| --- | --- | --- |
| CN(CC(C)(C)C)C(=O)[CH]S(C)(=O)=O | CN(CC(C)(C)C)C(=O)[CH-]S(C)(=O)=O | 2.955 |
| [CH2]S(=O)(=O)CC(=O)N(C)CC(C)(C)C | [CH2-]S(=O)(=O)CC(=O)N(C)CC(C)(C)C | 2.410 |
| CC[CH]C(=O)c1cccc(N(C)C)c1 | CC[CH-]C(=O)c1cccc(N(C)C)c1 | 1.902 |